**Tautomeric equilibria, calculated (gas phase, 298.15 K, from a machine-learned potential, ±2 kJ/mol)**

tautomer A                 tautomer B                 ΔH (A to B) (kJ/mol)  ΔG (A to B) (kJ/mol)
C=CCCC(=O)OC(=O)Cc1ccccc1  C=CCCC(=O)OC(O)=Cc1ccccc1  61.8                  63.2
C=CCCC(=O)OC(=O)Cc1ccccc1  C=CCC=C(O)OC(=O)Cc1ccccc1  75.3                  74.8
C=CCCC(=O)OC(=O)Cc1ccccc1  C=CCC=C(O)OC(O)=Cc1ccccc1  168.1                 168.5
CC#CCC(=O)OC(=O)CB(O)O     CC#CC=C(O)OC(O)=CB(O)O     128.3                 128.5
CC#CCC(=O)OC(=O)CB(O)O     CC#CC=C(O)OC(=O)CB(O)O     58.7                  58.4
CC#CCC(=O)OC(=O)CB(O)O     CC#CCC(=O)OC(O)=CB(O)O     67.7                  67.3
CC#CCC(=O)OC(=O)CC(F)F     CC#CC=C(O)OC(O)=CC(F)F     143.6                 142.1
CC#CCC(=O)OC(=O)CC(F)F     CC#CC=C(O)OC(=O)CC(F)F     50.7                  50.5
CC#CCC(=O)OC(=O)CC(F)F     CC#CCC(=O)OC(O)=CC(F)F     72.8                  72.2